# Calculated isomers (gas phase, 298.15 K)

## C8H13NO (±0.8 kJ/mol)

isomer	ΔH relative to the lowest isomer listed (kJ/mol)
C/N=C(/CC=O)C1CCC1	0
C/N=C(\CC=O)C1CCC1	0

## C15H20N6S (±1.3 kJ/mol)

isomer	ΔH relative to the lowest isomer listed (kJ/mol)
CN[C@H]1C[C@@H](CN)c2ncnnc2[C@H]1CSc1ccncc1	5
CN[C@H]1C[C@H](CN)c2ncnnc2[C@H]1CSc1ccncc1	2
CN[C@H]1C[C@H](CN)c2ncnnc2[C@@H]1CSc1ccncc1	0
CN[C@H]1C[C@@H](CN)c2ncnnc2[C@@H]1CSc1ccncc1	0

## C10H13F3O2 (±1 kJ/mol)

isomer	ΔH relative to the lowest isomer listed (kJ/mol)
C=C[C@H](OC/C=C/C1CC1)OC(F)(F)F	1
C=C[C@H](OC/C=C\C1CC1)OC(F)(F)F	0

## C10H10ClNO5 (±1.1 kJ/mol)

isomer	ΔH relative to the lowest isomer listed (kJ/mol)
C=C[C@]1(C(=O)OC#N)C[C@H](C(=O)OC)O[C@@H]1Cl	1
C=C[C@]1(C(=O)OC#N)C[C@H](C(=O)OC)O[C@H]1Cl	0
C=C[C@]1(C(=O)OC#N)C[C@@H](C(=O)OC)O[C@H]1Cl	3
C=C[C@]1(C(=O)OC#N)C[C@@H](C(=O)OC)O[C@@H]1Cl	1

## C14H23F3O (±3 kJ/mol)

isomer	ΔH relative to the lowest isomer listed (kJ/mol)
FC(F)(F)O[C@H]1CCCCC[C@@H]2CCCCC[C@H]21	29
FC(F)(F)O[C@H]1CCCC[C@H](CC2CCCC2)C1	0

## C9H5F3N2 (±3 kJ/mol)

isomer	ΔH relative to the lowest isomer listed (kJ/mol)
FC(F)(F)c1cccc2nnccc12	101
FC(F)(F)c1ccc2nnccc2c1	98
FC(F)(F)c1ncnc2ccccc12	12
FC(F)(F)c1ccc2ncncc2c1	0